Calculated proton affinity by substituent (isolated molecules, 298.15 K, ±0.5 kcal/mol)

substituent: molecule, product, proton affinity (kcal/mol)
H: CC(=O)OCC=N, CC(=O)OCC=[NH2+], 216.8
hydroxy: CC(=O)OCC(=N)O, CC(=O)OCC(=[NH2+])O, 222.8
vinyl: C=CC(=N)COC(C)=O, C=CC(=[NH2+])COC(C)=O, 224.7
4-chlorophenyl: CC(=O)OCC(=N)c1ccc(Cl)cc1, CC(=O)OCC(=[NH2+])c1ccc(Cl)cc1, 225.8
isopropenyl: C=C(C)C(=N)COC(C)=O, C=C(C)C(=[NH2+])COC(C)=O, 226.9
aminomethyl: CC(=O)OCC(=N)CN, CC(=O)OCC(=[NH2+])CN, 231.3
2-furyl: CC(=O)OCC(=N)c1ccco1, CC(=O)OCC(=[NH2+])c1ccco1, 231.8